**Conformers of O=[N+]([O-])c1ccc(C[C@H](CO)[C@H]2CO2)cc1, calculated (gas phase, atoms numbered as in the SMILES, hydrogens last, machine-learned potential, ±0.1 kcal/mol)**

conformer	shape	relative energy (kcal/mol)
1	O1-N2-C4-C5 -180°; C6-C7-C8-C9 -103°; C7-C8-C9-C10 -178°; C8-C9-C10-O11 168°; C9-C10-O11-H24 60°; hydrogen bond O11-H···O14 2.03 Å	0.00
2	O1-N2-C4-C5 1°; C6-C7-C8-C9 -87°; C7-C8-C9-C10 63°; C8-C9-C10-O11 165°; C9-C10-O11-H24 58°; hydrogen bond O11-H···O14 2.02 Å	0.26
3	O1-N2-C4-C5 180°; C6-C7-C8-C9 89°; C7-C8-C9-C10 63°; C8-C9-C10-O11 54°; C9-C10-O11-H24 71°	0.31
4	O1-N2-C4-C5 -180°; C6-C7-C8-C9 -70°; C7-C8-C9-C10 -66°; C8-C9-C10-O11 176°; C9-C10-O11-H24 -175°	0.85
5	O1-N2-C4-C5 -180°; C6-C7-C8-C9 -133°; C7-C8-C9-C10 -163°; C8-C9-C10-O11 -54°; C9-C10-O11-H24 -50°; hydrogen bond O11-H···O14 2.08 Å	1.21